**Bonds broken and formed, computed (gas phase, 298.15 K, bond dissociation enthalpies in kJ/mol, from a machine-learned potential, ±2 kJ/mol)**

CSc1cscc1F + methane, C → ethane, CC + Fc1cscc1S; broken C-S in CSc1cscc1F 277, C-H in methane, C 438; formed C-C in ethane, CC 377, S-H in Fc1cscc1S 332; ΔH 715 - 709 = 6 kJ/mol

CSc1cscc1OC(C)=O + hydrogen chloride, Cl → CC(=O)Oc1cscc1SCCl + hydrogen, [H][H]; broken C-H in CSc1cscc1OC(C)=O 401, Cl-H in hydrogen chloride, Cl 431; formed C-Cl in CC(=O)Oc1cscc1SCCl 328, H-H in hydrogen, [H][H] 435; ΔH 832 - 763 = 69 kJ/mol

CSc1cscc1S(C)(=O)=O + hydrogen chloride, Cl → CS(=O)(=O)c1cscc1Cl + methanethiol, CS; broken C-S in CSc1cscc1S(C)(=O)=O 382, Cl-H in hydrogen chloride, Cl 431; formed C-Cl in CS(=O)(=O)c1cscc1Cl 408, S-H in methanethiol, CS 360; ΔH 813 - 768 = 45 kJ/mol